Computed proton affinities (gas phase, 298.15 K, ±0.02 eV)

OC1C=COC1

ion formed	atom	proton affinity (eV)
OC1C=C[OH+]C1	O	7.946

O=[N+]([O-])c1ccc(-c2ccccc2)nn1

ion formed	atom	proton affinity (eV)
O=[N+]([O-])c1ccc(-c2ccccc2)[nH+]n1	N	9.291
O=[N+]([O-])c1ccc(-c2ccccc2)n[nH+]1	N	9.191

COC=Cc1ccc(OC)cc1

ion formed	atom	proton affinity (eV)
COc1ccc(C=C[OH+]C)cc1	O	8.405
COC=Cc1ccc([OH+]C)cc1	O	8.368

O=COCS

ion formed	atom	proton affinity (eV)
[OH+]=COCS	O	8.079
O=COC[SH2+]	S	7.821
O=C[OH+]CS	O	7.310

COC(CC(F)F)OC

ion formed	atom	proton affinity (eV)
COC(CC(F)F)[OH+]C	O	8.502

N#CC1CC(C=O)CO1

ion formed	atom	proton affinity (eV)
[NH+]#CC1CC(C=O)CO1	N	8.391
N#CC1CC(C=[OH+])CO1	O	8.132
N#CC1CC(C=O)C[OH+]1	O	8.053

c1cnc(CCc2cc3ccccc3cn2)nc1

ion formed	atom	proton affinity (eV)
c1cnc(CCc2cc3ccccc3c[nH+]2)nc1	N	10.547
c1cnc(CCc2cc3ccccc3cn2)[nH+]c1	N	10.401

CSCNC(=O)CS

ion formed	atom	proton affinity (eV)
CSCNC(=[OH+])CS	O	9.154
C[SH+]CNC(=O)CS	S	8.787

CC(C)c1cccc(C(=O)CCN)c1

ion formed	atom	proton affinity (eV)
CC(C)c1cccc(C(=O)CC[NH3+])c1	N	9.958
CC(C)c1cccc(C(=[OH+])CCN)c1	O	9.104

CC(C)(C)C1CN(C(N)=O)CCO1

ion formed	atom	proton affinity (eV)
CC(C)(C)C1CN(C(N)=[OH+])CCO1	O	9.450